**Conformers of C#CC[C@@H]1C(=O)NC(=O)[C@@H]1OC, calculated (isolated molecules, atoms numbered as in the SMILES, hydrogens last, ±0.004 eV)**

conformer	shape	ΔE (eV)
1	C2-C3-C4-C5 -175°; C8-C10-O11-C12 80°	0.000
2	C2-C3-C4-C5 56°; C8-C10-O11-C12 76°	0.038
3	C2-C3-C4-C5 -77°; C8-C10-O11-C12 75°	0.107
4	C2-C3-C4-C5 56°; C8-C10-O11-C12 157°	0.124